Vibrations, computed (gas phase, harmonic)

C[Si@@](CCNc1nccc2c1OCC2)(CC(N)=O)n1ccnn1, C14H20N6O2Si

Frequencies (harmonic, cm-1): 16, 37, 47, 57, 75, 80, 86, 95, 110, 121, 140, 146, 152, 163, 178, 194, 205, 230, 238, 269, 303, 306, 319, 389, 406, 434, 441, 463, 499, 525, 541, 549, 584, 600, 616, 651, 652, 691, 708, 713, 727, 738, 747, 759, 775, 789, 807, 815, 832, 839, 855, 865, 875, 897, 935, 956, 961, 963, 966, 995, 1036, 1039, 1058, 1082, 1085, 1092, 1133, 1148, 1168, 1171, 1188, 1191, 1205, 1215, 1239, 1243, 1256, 1279, 1284, 1298, 1301, 1322, 1342, 1373, 1383, 1394, 1406, 1437, 1443, 1446, 1455, 1459, 1462, 1487, 1489, 1514, 1516, 1523, 1561, 1628, 1641, 1676, 1755, 3023, 3033, 3052, 3058, 3058, 3074, 3079, 3108, 3109, 3119, 3121, 3123, 3149, 3174, 3206, 3268, 3287, 3529, 3642, 3699
Zero-point energy: 906.0 kJ/mol
Entropy at 298.15 K (vibrations below 60 cm^-1 counted as 60): 662.3 J/(mol K)
Rotational constants (GHz): 0.427, 0.199, 0.179

C[Si@@](CCO)(CC(=O)Nc1ccccc1)c1cncc(Cl)n1, C15H18ClN3O2Si

Frequencies (harmonic, cm-1): 17, 24, 34, 48, 66, 81, 89, 116, 128, 134, 155, 163, 165, 170, 178, 200, 220, 246, 264, 286, 350, 360, 372, 380, 414, 446, 452, 499, 514, 538, 552, 596, 624, 651, 656, 697, 702, 714, 721, 736, 749, 763, 768, 777, 794, 824, 843, 852, 854, 875, 905, 924, 941, 967, 977, 982, 987, 1004, 1016, 1028, 1051, 1091, 1108, 1114, 1143, 1158, 1167, 1173, 1175, 1192, 1201, 1206, 1225, 1265, 1290, 1295, 1310, 1351, 1358, 1391, 1401, 1437, 1446, 1451, 1462, 1466, 1472, 1478, 1524, 1536, 1548, 1591, 1594, 1652, 1653, 1714, 3018, 3029, 3030, 3064, 3066, 3089, 3113, 3125, 3138, 3171, 3174, 3186, 3195, 3201, 3209, 3255, 3513, 3626
Zero-point energy: 822.3 kJ/mol
Entropy at 298.15 K (vibrations below 60 cm^-1 counted as 60): 648.0 J/(mol K)
Rotational constants (GHz): 0.254, 0.222, 0.133